**Isomers of C13H24N4O2, calculated (isolated molecules, 298.15 K, ±1.2 kJ/mol)**

isomer: enthalpy above the lowest of these (kJ/mol)
CO[C@@H]1C[C@@H]2[C@H]3CNCN[C@H]3C[C@@H]2[C@H](C(N)=O)CN1: 0.0
CO[C@@H]1C[C@@H]2[C@@H](C[C@H]3NCNC[C@H]23)[C@@H](C(N)=O)CN1: 1.7
CO[C@@H]1C[C@@H]2[C@@H]3CNCN[C@H]3C[C@@H]2[C@H](C(N)=O)CN1: 6.4
CO[C@@H]1C[C@@H]2[C@@H]3CNCN[C@@H]3C[C@@H]2[C@H](C(N)=O)CN1: 23.4